Computed positions (Å), a molecule relaxed and distorted. Atoms in the order of the SMILES, hydrogens last

**CC/C(=N/C)c1ccc(C#N)cc1**

8936 meV higher:
atom	x (Å)	y (Å)	z (Å)
C1	1.883	1.663	-1.507
C2	2.135	0.911	-0.106
C3	1.664	-0.259	-0.092
N4	2.020	-1.412	-0.134
C5	1.129	-2.622	0.071
C6	0.059	-0.092	0.376
C7	-0.304	0.550	1.453
C8	-1.822	0.813	1.764
C9	-2.895	0.430	0.809
C10	-4.031	0.715	1.009
N11	-5.256	0.842	1.216
C12	-2.380	-0.213	-0.456
C13	-0.960	-0.522	-0.781
H14	0.923	2.011	-1.563
H15	2.403	2.544	-1.672
H16	2.031	1.004	-2.265
H17	3.192	0.858	-0.163
H18	2.110	1.577	0.784
H19	0.189	-2.381	0.532
H20	1.150	-3.079	-1.040
H21	1.780	-3.369	0.691
H22	0.233	0.703	2.124
H23	-2.054	1.303	2.569
H24	-3.028	-0.649	-1.306
H25	-0.526	-1.110	-1.623

Relaxed:
atom	x (Å)	y (Å)	z (Å)
C1	1.892	1.717	-1.449
C2	2.282	0.940	-0.193
C3	1.453	-0.306	-0.026
N4	2.022	-1.441	-0.132
C5	1.265	-2.668	0.035
C6	-0.007	-0.089	0.222
C7	-0.435	0.538	1.393
C8	-1.784	0.759	1.624
C9	-2.722	0.368	0.666
C10	-4.118	0.604	0.896
N11	-5.245	0.797	1.080
C12	-2.304	-0.249	-0.514
C13	-0.953	-0.476	-0.728
H14	0.849	2.032	-1.413
H15	2.508	2.608	-1.555
H16	2.031	1.101	-2.336
H17	3.325	0.635	-0.235
H18	2.147	1.578	0.684
H19	0.259	-2.536	0.439
H20	1.193	-3.171	-0.930
H21	1.829	-3.324	0.695
H22	0.292	0.846	2.132
H23	-2.118	1.233	2.536
H24	-3.036	-0.543	-1.252
H25	-0.625	-0.955	-1.640